Conformers, computed (gas phase, atoms numbered as in the SMILES, hydrogens last, ±0.4 kJ/mol):

C1CCCc2nsnc2CC1:

conformer: shape, energy above the lowest (kJ/mol)
- 1: differs in other angles, 0.0
- 2: differs in other angles, 21.7
- 3: differs in other angles, 24.2

CC(C)CCc1cccc(CO)c1:

- 1: C1-C2-C4-C5 -62°; C2-C4-C5-C6 -59°; C4-C5-C6-C7 -69°; C9-C10-C11-O12 121°; C10-C11-O12-H30 -52°, 0.0
- 2: C1-C2-C4-C5 -175°; C2-C4-C5-C6 59°; C4-C5-C6-C7 -111°; C9-C10-C11-O12 131°; C10-C11-O12-H30 -54°, 0.2
- 3: C1-C2-C4-C5 64°; C2-C4-C5-C6 62°; C4-C5-C6-C7 -106°; C9-C10-C11-O12 -125°; C10-C11-O12-H30 52°, 0.5
- 4: C1-C2-C4-C5 -175°; C2-C4-C5-C6 177°; C4-C5-C6-C7 -93°; C9-C10-C11-O12 130°; C10-C11-O12-H30 -53°, 1.1
- 5: C1-C2-C4-C5 175°; C2-C4-C5-C6 -176°; C4-C5-C6-C7 -89°; C9-C10-C11-O12 -73°; C10-C11-O12-H30 -51°, 2.1

N[C@H](O)[C@H](O)C=O:

- 1: H8-N1-C2-O3 65°; N1-C2-O3-H11 -73°; N1-C2-C4-O5 69°; C2-C4-O5-H13 -128°; C2-C4-C6-O7 127°; hydrogen bond O5-H···O7 2.03 Å, 0.0
- 2: H8-N1-C2-O3 44°; N1-C2-O3-H11 -170°; N1-C2-C4-O5 -54°; C2-C4-O5-H13 38°; C2-C4-C6-O7 -40°; hydrogen bond O3-H···O7 2.02 Å; hydrogen bond O5-H···N1 2.20 Å, 3.0
- 3: H8-N1-C2-O3 -168°; N1-C2-O3-H11 41°; N1-C2-C4-O5 -58°; C2-C4-O5-H13 -123°; C2-C4-C6-O7 120°; hydrogen bond O5-H···O7 2.02 Å, 5.2
- 4: H8-N1-C2-O3 42°; N1-C2-O3-H11 -170°; N1-C2-C4-O5 178°; C2-C4-O5-H13 -131°; C2-C4-C6-O7 125°; hydrogen bond O3-H···O5 2.25 Å; hydrogen bond O5-H···O7 2.02 Å, 5.2
- 5: H8-N1-C2-O3 -43°; N1-C2-O3-H11 -72°; N1-C2-C4-O5 57°; C2-C4-O5-H13 -45°; C2-C4-C6-O7 -13°; hydrogen bond O5-H···N1 2.20 Å, 11.9

14
N[C@H](O)[C@H](O)C=O conformer 1, 0.0 kJ/mol
N 0.287 -1.533 -0.183
C -0.710 -0.602 0.271
O -1.941 -0.646 -0.421
C -0.128 0.806 0.188
O 0.026 1.158 -1.164
C 1.200 0.880 0.897
O 2.183 1.308 0.339
H 0.565 -1.306 -1.130
H -0.088 -2.471 -0.187
H -0.954 -0.836 1.307
H -1.788 -0.251 -1.286
H -0.823 1.495 0.682
H 0.943 1.453 -1.257
H 1.229 0.545 1.943

14
N[C@H](O)[C@H](O)C=O conformer 2, 3.0 kJ/mol
N 1.143 -1.310 0.622
C 0.519 -0.020 0.542
O -0.118 0.308 1.756
C -0.494 -0.066 -0.605
O 0.105 -0.498 -1.801
C -1.089 1.295 -0.879
O -1.397 2.075 -0.007
H 0.506 -1.957 1.070
H 1.977 -1.267 1.191
H 1.294 0.712 0.294
H -0.645 1.103 1.594
H -1.313 -0.731 -0.294
H 0.733 -1.183 -1.538
H -1.220 1.540 -1.944

14
N[C@H](O)[C@H](O)C=O conformer 3, 5.2 kJ/mol
N -1.805 0.208 -0.727
C -0.487 0.580 -0.289
O 0.217 1.183 -1.349
C 0.384 -0.594 0.171
O -0.258 -1.275 1.210
C 1.741 -0.107 0.617
O 2.125 -0.299 1.749
H -2.377 -0.045 0.067
H -1.760 -0.597 -1.340
H -0.608 1.268 0.554
H -0.411 1.754 -1.799
H 0.531 -1.248 -0.698
H 0.360 -1.259 1.955
H 2.347 0.432 -0.120

14
N[C@H](O)[C@H](O)C=O conformer 4, 5.2 kJ/mol
N 0.553 -1.673 0.523
C 0.857 -0.292 0.297
O 0.701 0.460 1.486
C -0.039 0.297 -0.797
O 0.277 1.656 -0.945
C -1.505 0.146 -0.478
O -2.240 1.106 -0.452
H -0.272 -1.752 1.103
H 1.307 -2.111 1.033
H 1.888 -0.223 -0.059
H 0.769 1.388 1.235
H 0.155 -0.260 -1.721
H -0.568 2.128 -0.928
H -1.884 -0.870 -0.298

N[C@H](O)[C@@H](O)C=O:

- 1: H8-N1-C2-O3 -69°; N1-C2-O3-H11 -166°; N1-C2-C4-O5 170°; C2-C4-O5-H13 122°; C2-C4-C6-O7 -121°; hydrogen bond O3-H···O5 2.18 Å; hydrogen bond O5-H···O7 2.02 Å, 0.0
- 2: H8-N1-C2-O3 -51°; N1-C2-O3-H11 -70°; N1-C2-C4-O5 64°; C2-C4-O5-H13 130°; C2-C4-C6-O7 -126°; hydrogen bond O5-H···O7 2.03 Å, 0.7
- 3: H8-N1-C2-O3 50°; N1-C2-O3-H11 -67°; N1-C2-C4-O5 -56°; C2-C4-O5-H13 37°; C2-C4-C6-O7 18°; hydrogen bond O3-H···O7 2.07 Å; hydrogen bond O5-H···N1 2.21 Å, 4.3
- 4: H8-N1-C2-O3 -169°; N1-C2-O3-H11 44°; N1-C2-C4-O5 -61°; C2-C4-O5-H13 120°; C2-C4-C6-O7 -117°; hydrogen bond O5-H···O7 2.04 Å, 8.0
- 5: H8-N1-C2-O3 -56°; N1-C2-O3-H11 165°; N1-C2-C4-O5 65°; C2-C4-O5-H13 45°; C2-C4-C6-O7 4°; hydrogen bond O3-H···O7 2.28 Å; hydrogen bond O5-H···O3 2.26 Å, 10.1

14
N[C@H](O)[C@@H](O)C=O conformer 1, 0.0 kJ/mol
N -1.576 -0.769 -0.411
C -0.782 0.320 0.066
O -1.155 1.536 -0.551
C 0.692 0.040 -0.233
O 1.450 1.191 0.026
C 1.195 -1.116 0.595
O 2.122 -0.971 1.359
H -2.530 -0.672 -0.092
H -1.598 -0.750 -1.423
H -0.916 0.398 1.150
H -0.455 2.171 -0.364
H 0.770 -0.235 -1.293
H 2.107 0.934 0.689
H 0.675 -2.075 0.482

14
N[C@H](O)[C@@H](O)C=O conformer 2, 0.7 kJ/mol
N 0.544 -0.253 -1.878
C -0.191 0.354 -0.807
O 0.306 1.604 -0.358
C -0.235 -0.622 0.365
O 1.073 -0.826 0.835
C -1.102 -0.081 1.473
O -0.686 0.022 2.602
H 0.671 0.409 -2.631
H 1.458 -0.543 -1.554
H -1.205 0.561 -1.151
H 1.141 1.423 0.086
H -0.675 -1.563 0.015
H 1.035 -0.687 1.792
H -2.132 0.201 1.209

14
N[C@H](O)[C@@H](O)C=O conformer 3, 4.3 kJ/mol
N 0.989 0.625 -1.020
C -0.200 -0.191 -0.901
O -1.421 0.451 -1.183
C -0.200 -0.807 0.498
O 0.992 -1.522 0.732
C -0.362 0.233 1.593
O -0.792 1.353 1.419
H 0.874 1.492 -0.509
H 1.161 0.862 -1.987
H -0.113 -1.002 -1.621
H -1.552 1.112 -0.493
H -1.034 -1.508 0.580
H 1.682 -1.000 0.302
H -0.025 -0.100 2.587

14
N[C@H](O)[C@@H](O)C=O conformer 4, 8.0 kJ/mol
N -1.525 0.262 -0.615
C -0.561 0.708 0.357
O 0.064 1.889 -0.091
C 0.580 -0.274 0.666
O 0.044 -1.458 1.181
C 1.392 -0.550 -0.574
O 1.449 -1.665 -1.043
H -2.098 -0.474 -0.227
H -1.075 -0.101 -1.447
H -1.104 0.870 1.292
H -0.635 2.451 -0.437
H 1.241 0.204 1.397
H 0.318 -2.161 0.575
H 1.911 0.299 -1.034

CCO[C@H](c1nc(C)[nH]c1NO)[C@H]1CCCC[C@H]1B(O)O:

- 1: C1-C2-O3-C4 -180°; C2-O3-C4-C5 -79°; O3-C4-C5-N6 138°; N9-C10-N11-O12 94°; C10-N11-O12-H33 -134°; C4 on C13 axial; B19 on C18 equatorial; hydrogen bond N11-H···O3 2.28 Å; hydrogen bond O20-H···O12 2.08 Å, 0.0
- 2: C1-C2-O3-C4 172°; C2-O3-C4-C5 -71°; O3-C4-C5-N6 124°; N9-C10-N11-O12 72°; C10-N11-O12-H33 -138°; C4 on C13 axial; B19 on C18 equatorial; hydrogen bond N11-H···O20 2.25 Å, 5.4
- 3: C1-C2-O3-C4 -177°; C2-O3-C4-C5 -70°; O3-C4-C5-N6 -62°; N9-C10-N11-O12 -58°; C10-N11-O12-H33 -112°; C4 on C13 axial; B19 on C18 equatorial, 18.8
- 4: C1-C2-O3-C4 -77°; C2-O3-C4-C5 -73°; O3-C4-C5-N6 128°; N9-C10-N11-O12 77°; C10-N11-O12-H33 -136°; C4 on C13 axial; B19 on C18 equatorial, 23.7
- 5: C1-C2-O3-C4 177°; C2-O3-C4-C5 -78°; O3-C4-C5-N6 126°; N9-C10-N11-O12 -103°; C10-N11-O12-H33 -61°; hydrogen bond O12-H···O3 2.01 Å, 24.6

CCO[C@H](c1nc(C)[nH]c1NO)[C@H]1CCCC[C@@H]1B(O)O:

- 1: C1-C2-O3-C4 73°; C2-O3-C4-C5 -89°; O3-C4-C5-N6 124°; N9-C10-N11-O12 77°; C10-N11-O12-H33 -138°; C4 on C13 equatorial; B19 on C18 equatorial, 0.0
- 2: C1-C2-O3-C4 -177°; C2-O3-C4-C5 -65°; O3-C4-C5-N6 -67°; N9-C10-N11-O12 89°; C10-N11-O12-H33 -131°; C4 on C13 axial; B19 on C18 axial, 32.4